Calculated positions (Å), relaxed molecules. Atoms in no particular order

atom	x (Å)	y (Å)	z (Å)
F1	-1.579	-0.467	2.220
N2	-0.189	1.260	0.340
F3	0.513	-0.325	2.689
H4	0.099	2.447	-1.288
C5	-0.103	-0.061	0.440
N6	0.096	1.503	-0.945
C7	-0.354	-0.721	1.757
H8	0.375	-1.725	-0.983
C9	0.358	0.378	-1.643
Br10	0.785	0.438	-3.447
C11	0.238	-0.681	-0.775
F12	-0.236	-2.048	1.632

Bonds of each atom but hydrogen, with their lengths:
F1: C7 1.334
N2: C5 1.328, N6 1.338
F3: C7 1.333
C5: N2 1.328, C7 1.494, C11 1.406
N6: N2 1.338, H4 1.004, C9 1.350
C7: F1 1.334, F3 1.333, C5 1.494, F12 1.338
C9: N6 1.350, Br10 1.855, C11 1.375
Br10: C9 1.855
C11: C5 1.406, H8 1.073, C9 1.375
F12: C7 1.338

Aromatic bonds: N2:C5, N2:N6, C5:C11, N6:C9, C9:C11

SMILES: FC(F)(F)c1cc(Br)[nH]n1

Atoms in the order of the SMILES: F12, C7, F3, F1, C5, C11, C9, Br10, N6, N2

---

atom	x (Å)	y (Å)	z (Å)
C1	3.180	-0.892	-0.048
H2	-3.989	-1.118	1.792
C3	1.425	0.039	-2.091
C4	-0.122	-1.723	1.015
H5	-0.895	1.200	-0.118
C6	-3.100	-1.710	1.564
H7	-0.334	0.854	2.937
H8	-1.132	-0.438	3.837
C9	0.474	0.593	-2.941
C10	1.926	2.245	-1.251
H11	-2.014	0.109	-0.925
C12	2.176	-1.512	0.572
C13	-1.804	0.613	0.019
H14	-0.286	-2.285	0.088
H15	0.059	-2.451	1.814
H16	-3.294	-2.252	0.638
C17	0.974	2.785	-2.104
H18	-2.978	-2.442	2.363
O19	3.151	0.431	-0.417
O20	1.022	-0.872	0.867
C21	0.242	1.963	-2.955
H22	-2.064	0.949	3.275
H23	1.602	-1.027	-2.081
H24	-0.501	2.384	-3.617
Si25	-1.599	-0.609	1.408
H26	-0.088	-0.058	-3.598
H27	2.266	-2.550	0.868
H28	2.505	2.869	-0.584
H29	4.125	-1.385	-0.215
H30	0.803	3.853	-2.102
C31	2.150	0.873	-1.249
H32	-2.628	1.298	0.223
C33	-1.250	0.269	3.015

Bonds of each atom but hydrogen, with their lengths:
C1: C12 1.333, O19 1.374, H29 1.079
C3: C9 1.391, H23 1.081, C31 1.389
C4: H14 1.096, H15 1.096, O20 1.433, Si25 1.891
C6: H2 1.092, H16 1.090, H18 1.090, Si25 1.868
C9: C3 1.391, C21 1.390, H26 1.082
C10: C17 1.388, H28 1.081, C31 1.390
C12: C1 1.333, O20 1.352, H27 1.083
C13: H5 1.091, H11 1.091, Si25 1.861, H32 1.091
C17: C10 1.388, C21 1.391, H30 1.082
O19: C1 1.374, C31 1.375
O20: C4 1.433, C12 1.352
C21: C9 1.390, C17 1.391, H24 1.081
Si25: C4 1.891, C6 1.868, C13 1.861, C33 1.864
C31: C3 1.389, C10 1.390, O19 1.375
C33: H7 1.090, H8 1.091, H22 1.092, Si25 1.864

Double bond: C1=C12
Aromatic bonds: C3:C9, C3:C31, C9:C21, C10:C17, C10:C31, C17:C21

SMILES: C[Si](C)(C)CO/C=C\Oc1ccccc1

Atoms in the order of the SMILES: C13, Si25, C6, C33, C4, O20, C12, C1, O19, C31, C10, C17, C21, C9, C3

---

atom	x (Å)	y (Å)	z (Å)
C1	-0.291	1.352	0.689
C2	-1.691	-1.366	-1.049
H3	-2.343	-1.381	-1.919
H4	3.101	1.307	1.495
H5	-0.132	-0.789	0.991
H6	1.832	0.188	2.057
H7	0.861	-1.666	-2.493
C8	1.197	1.585	0.563
C9	-0.623	-0.086	0.315
H10	-2.599	-0.959	0.991
H11	1.809	1.862	2.588
H12	1.751	-0.572	-1.408
C13	2.050	1.212	1.746
H14	-2.698	0.375	-0.178
C15	-0.388	-0.543	-1.144
F16	1.111	-2.301	-0.604
O17	1.678	2.004	-0.469
H18	-0.802	2.032	0.009
H19	-1.480	-2.386	-0.732
C20	-2.106	-0.482	0.148
H21	-0.622	1.552	1.711
H22	-0.510	0.305	-1.822
C23	0.896	-1.243	-1.488

Bonds of each atom but hydrogen, with their lengths:
C1: C8 1.511, C9 1.522, H18 1.089, H21 1.093
C2: H3 1.087, C15 1.544, H19 1.089, C20 1.545
C8: C1 1.511, C13 1.505, O17 1.213
C9: C1 1.522, H5 1.092, C15 1.547, C20 1.544
C13: H4 1.085, H6 1.092, C8 1.505, H11 1.091
C15: C2 1.544, C9 1.547, H22 1.093, C23 1.502
F16: C23 1.395
O17: C8 1.213
C20: C2 1.545, C9 1.544, H10 1.087, H14 1.091
C23: H7 1.091, H12 1.090, C15 1.502, F16 1.395

Double bond: C8=O17

SMILES: CC(=O)C[C@H]1CC[C@@H]1CF

Atoms in the order of the SMILES: C13, C8, O17, C1, C9, C20, C2, C15, C23, F16

---

atom	x (Å)	y (Å)	z (Å)
C1	2.606	-3.901	-2.152
C2	3.215	-2.660	-2.180
C3	1.088	-1.650	-1.592
H4	-0.824	-0.369	2.422
H5	2.901	-0.558	-1.924
C6	1.265	-4.055	-1.854
H7	-0.952	-1.394	0.204
N8	-1.102	-0.307	-1.690
C9	-1.256	2.010	0.058
H10	-1.619	3.887	4.213
C11	-1.024	0.746	0.602
H12	-1.305	2.116	-1.018
H13	0.856	0.502	-1.404
C14	-1.410	2.975	2.279
H15	-2.554	4.670	2.939
C16	0.512	-2.923	-1.575
F17	3.340	-4.991	-2.426
C18	-1.185	1.710	2.813
C19	-0.996	0.607	1.986
C20	2.443	-1.537	-1.901
C21	-1.610	4.173	3.163
C22	0.307	-0.426	-1.293
H23	4.265	-2.581	-2.421
C24	-0.776	-0.431	-0.264
C25	-1.445	3.105	0.888
H26	0.829	-5.042	-1.843
H27	-1.628	4.079	0.451
H28	-1.163	1.582	3.888
H29	-0.813	4.902	3.018
H30	-0.537	-3.044	-1.336
H31	-1.427	-1.196	-2.053

Bonds of each atom but hydrogen, with their lengths:
C1: C2 1.383, C6 1.382, F17 1.342
C2: C1 1.383, C20 1.391, H23 1.080
C3: C16 1.397, C20 1.394, C22 1.482
C6: C1 1.382, C16 1.388, H26 1.079
N8: C22 1.469, C24 1.468, H31 1.014
C9: C11 1.396, H12 1.082, C25 1.387
C11: C9 1.396, C19 1.391, C24 1.482
C14: C18 1.391, C21 1.502, C25 1.397
C16: C3 1.397, C6 1.388, H30 1.083
F17: C1 1.342
C18: C14 1.391, C19 1.391, H28 1.083
C19: H4 1.083, C11 1.391, C18 1.391
C20: C2 1.391, C3 1.394, H5 1.081
C21: H10 1.088, C14 1.502, H15 1.090, H29 1.090
C22: C3 1.482, N8 1.469, H13 1.084, C24 1.494
C24: H7 1.085, N8 1.468, C11 1.482, C22 1.494
C25: C9 1.387, C14 1.397, H27 1.083

Aromatic bonds: C1:C2, C1:C6, C2:C20, C3:C16, C3:C20, C6:C16, C9:C11, C9:C25, C11:C19, C14:C18, C14:C25, C18:C19

SMILES: Cc1ccc([C@H]2N[C@@H]2c2ccc(F)cc2)cc1

Atoms in the order of the SMILES: C21, C14, C18, C19, C11, C24, N8, C22, C3, C16, C6, C1, F17, C2, C20, C9, C25